Electron affinities of radicals (computed, isolated molecules, 298.15 K, from a machine-learned potential, ±0.5 kcal/mol)

radical: anion | electron affinity (kcal/mol)
[C]#Cc1cc(C=O)no1: [C-]#Cc1cc(C=O)no1 | 92.4